Bond strengths of CC(=O)OCOS(=O)(=O)c1ccccc1 (calculated, gas phase, 298.15 K, ±0.6 kcal/mol):

bond	radicals formed	bond dissociation enthalpy (kcal/mol)
C-H	CC(=O)OCOS(=O)(=O)c1[c]cccc1 + hydrogen atom, [H]	115.5
C-H	CC(=O)OCOS(=O)(=O)c1c[c]ccc1 + hydrogen atom, [H]	113.4
C-H	CC(=O)OCOS(=O)(=O)c1cc[c]cc1 + hydrogen atom, [H]	113.1
C-H	CC(=O)O[CH]OS(=O)(=O)c1ccccc1 + hydrogen atom, [H]	101.9
C-H	[CH2]C(=O)OCOS(=O)(=O)c1ccccc1 + hydrogen atom, [H]	99.0
C-O	acetyl radical, C[C]=O + [O]COS(=O)(=O)c1ccccc1	97.8
C-C	methyl radical, [CH3] + O=[C]OCOS(=O)(=O)c1ccccc1	97.0
C-O	CC([O])=O + [CH2]OS(=O)(=O)c1ccccc1	92.3
C-O	[CH2]OC(C)=O + [O]S(=O)(=O)c1ccccc1	90.8
C-S	CC(=O)OCO[S](=O)=O + phenyl radical, [c]1ccccc1	89.6
O-S	CC(=O)OC[O] + O=[S](=O)c1ccccc1	78.2